## Conformers (computed, isolated molecules, atoms numbered as in the SMILES, hydrogens last, machine-learned potential, ±0.1 kcal/mol)

### CC(=O)CNC(=S)NB(O)O

| conformer | shape | ΔE (kcal/mol) |
| --- | --- | --- |
| 1 | C1-C2-C4-N5 169°; C2-C4-N5-C6 -80°; C4-N5-C6-S7 -26°; N5-C6-N8-B9 -41°; C6-N8-B9-O10 -2°; hydrogen bond O10-H···O3 1.88 Å | 0.00 |
| 2 | C1-C2-C4-N5 155°; C2-C4-N5-C6 -73°; C4-N5-C6-S7 -9°; N5-C6-N8-B9 -7°; C6-N8-B9-O10 -176°; hydrogen bond N5-H···O11 1.95 Å | 2.87 |
| 3 | C1-C2-C4-N5 28°; C2-C4-N5-C6 -97°; C4-N5-C6-S7 1°; N5-C6-N8-B9 0°; C6-N8-B9-O10 180°; hydrogen bond N5-H···O11 1.94 Å | 3.50 |

### CC(=O)NCC(=O)OC(=O)CCC#N

| conformer | shape | ΔE (kcal/mol) |
| --- | --- | --- |
| 1 | C1-C2-N4-C5 175°; C2-N4-C5-C6 67°; N4-C5-C6-O7 -153°; C5-C6-O8-C9 50°; C6-O8-C9-O10 17° | 0.00 |
| 2 | C1-C2-N4-C5 176°; C2-N4-C5-C6 -55°; N4-C5-C6-O7 -35°; C5-C6-O8-C9 -160°; C6-O8-C9-O10 -145° | 3.09 |
| 3 | C1-C2-N4-C5 -178°; C2-N4-C5-C6 60°; N4-C5-C6-O7 -160°; C5-C6-O8-C9 -159°; C6-O8-C9-O10 15° | 3.95 |
| 4 | C1-C2-N4-C5 180°; C2-N4-C5-C6 180°; N4-C5-C6-O7 0°; C5-C6-O8-C9 180°; C6-O8-C9-O10 -1° | 4.26 |
| 5 | C1-C2-N4-C5 -173°; C2-N4-C5-C6 77°; N4-C5-C6-O7 9°; C5-C6-O8-C9 -173°; C6-O8-C9-O10 -128° | 4.72 |

### C1C[C@H]2CNC[C@H]3CC[C@]23CN1

| conformer | shape | ΔE (kcal/mol) |
| --- | --- | --- |
| 1 | C4 on C3 axial; C9 on C10 axial; C7 on C10 equatorial; C2 on C3 equatorial; C8 on C7 equatorial; C9 on C10 equatorial; C11 on C10 axial | 0.00 |
| 2 | differs in other angles | 4.86 |
| 3 | differs in other angles | 5.77 |
| 4 | differs in other angles | 6.68 |

### C1C[C@H]2CNC[C@@H]3CC[C@]23CN1

| conformer | shape | ΔE (kcal/mol) |
| --- | --- | --- |
| 1 | C4 on C3 axial; C9 on C10 axial; C7 on C10 equatorial; C2 on C3 equatorial; C8 on C7 axial; C9 on C10 axial; C11 on C10 axial | 0.00 |
| 2 | differs in other angles | 1.61 |
| 3 | differs in other angles | 3.58 |
| 4 | differs in other angles | 5.42 |
| 5 | differs in other angles | 6.67 |

### C1C[C@H]2CNC[C@@H]3CC[C@@]23CN1

| conformer | shape | ΔE (kcal/mol) |
| --- | --- | --- |
| 1 | differs in other angles | 0.00 |
| 2 | differs in other angles | 2.27 |
| 3 | differs in other angles | 3.03 |

### CCC(=O)CC(=O)c1ccc(F)cc1

| conformer | shape | ΔE (kcal/mol) |
| --- | --- | --- |
| 1 | C1-C2-C3-O4 -10°; C2-C3-C5-C6 -80°; C3-C5-C6-O7 93°; C5-C6-C8-C9 -170° | 0.00 |
| 2 | C1-C2-C3-O4 7°; C2-C3-C5-C6 82°; C3-C5-C6-O7 -92°; C5-C6-C8-C9 170° | 0.01 |
| 3 | C1-C2-C3-O4 -67°; C2-C3-C5-C6 -60°; C3-C5-C6-O7 99°; C5-C6-C8-C9 6° | 1.04 |
| 4 | C1-C2-C3-O4 -96°; C2-C3-C5-C6 77°; C3-C5-C6-O7 -95°; C5-C6-C8-C9 -9° | 1.09 |
| 5 | C1-C2-C3-O4 -121°; C2-C3-C5-C6 64°; C3-C5-C6-O7 -98°; C5-C6-C8-C9 -6° | 1.25 |